**Bond lengths and angles (calculated, gas phase, atoms numbered as in the SMILES, hydrogens last)**

COC(=O)[C@H]1CCC1=O

{"bond": "C1-O2", "length_angstrom": 1.434}
{"bond": "O2-C3", "length_angstrom": 1.337}
{"bond": "C3=O4", "length_angstrom": 1.206}
{"bond": "C3-C5", "length_angstrom": 1.502}
{"bond": "C5-C6", "length_angstrom": 1.547}
{"bond": "C6-C7", "length_angstrom": 1.552}
{"bond": "C7-C8", "length_angstrom": 1.521}
{"bond": "C8=O9", "length_angstrom": 1.194}
{"bond": "C8-C5", "length_angstrom": 1.554}

{"angle": "C1-O2-C3", "value_degrees": 114.4}
{"angle": "O2-C3-O4", "value_degrees": 124.1}
{"angle": "O2-C3-C5", "value_degrees": 111.3}
{"angle": "O4-C3-C5", "value_degrees": 124.6}
{"angle": "C3-C5-C6", "value_degrees": 113.7}
{"angle": "C3-C5-C8", "value_degrees": 109.7}
{"angle": "C6-C5-C8", "value_degrees": 86.8}
{"angle": "C5-C6-C7", "value_degrees": 91.0}
{"angle": "C6-C7-C8", "value_degrees": 87.8}
{"angle": "C7-C8-O9", "value_degrees": 135.2}
{"angle": "C7-C8-C5", "value_degrees": 91.9}
{"angle": "O9-C8-C5", "value_degrees": 132.7}

CC/N=C/CSC

{"bond": "C1-C2", "length_angstrom": 1.519}
{"bond": "C2-N3", "length_angstrom": 1.454}
{"bond": "N3=C4", "length_angstrom": 1.269}
{"bond": "C4-C5", "length_angstrom": 1.491}
{"bond": "C5-S6", "length_angstrom": 1.813}
{"bond": "S6-C7", "length_angstrom": 1.800}

{"angle": "C1-C2-N3", "value_degrees": 109.7}
{"angle": "C2-N3-C4", "value_degrees": 117.1}
{"angle": "N3-C4-C5", "value_degrees": 121.3}
{"angle": "C4-C5-S6", "value_degrees": 110.1}
{"angle": "C5-S6-C7", "value_degrees": 98.8}